## Bond dissociation enthalpies (computed, isolated molecules, 298.15 K, machine-learned potential, ±0.4 kcal/mol)

### O=COCCCO

| bond | radicals formed | bond dissociation enthalpy (kcal/mol) |
| --- | --- | --- |
| C-C | [CH2]COC=O + [CH2]O | 90.2 |
| C-C | [CH2]OC=O + [CH2]CO | 92.7 |
| C-O | [O]C=O + [CH2]CCO | 95.0 |
| C-H | O=COCC[CH]O + [H] (hydrogen atom) | 96.6 |
| C-O | [CH2]CCOC=O + [OH] (hydroxyl radical) | 97.1 |
| C-H | O=[C]OCCCO + [H] (hydrogen atom) | 99.8 |
| C-H | O=CO[CH]CCO + [H] (hydrogen atom) | 100.9 |
| C-H | O=COC[CH]CO + [H] (hydrogen atom) | 101.6 |
| C-O | [CH]=O (formyl radical) + [O]CCCO | 102.0 |
| O-H | [O]CCCOC=O + [H] (hydrogen atom) | 107.5 |

### O=COCCF

| bond | radicals formed | bond dissociation enthalpy (kcal/mol) |
| --- | --- | --- |
| C-C | [CH2]OC=O + [CH2]F | 90.7 |
| C-O | [O]C=O + [CH2]CF | 91.3 |
| C-H | O=CO[CH]CF + [H] (hydrogen atom) | 98.1 |
| C-H | O=COC[CH]F + [H] (hydrogen atom) | 99.3 |
| C-H | O=[C]OCCF + [H] (hydrogen atom) | 99.7 |
| C-O | [CH]=O (formyl radical) + [O]CCF | 100.2 |
| C-F | [CH2]COC=O + [F] (fluorine atom) | 112.3 |